# Conformers (computed, gas phase, atoms numbered as in the SMILES, hydrogens last, ±0.004 eV)

## N[C@H]1CCC[C@@H](Br)N1

conformer: shape, relative energy (eV)
- 1: H9-N1-C2-C3 -70°; N1 on C2 axial; Br7 on C6 axial, 0.000
- 2: H9-N1-C2-C3 59°; N1 on C2 axial; Br7 on C6 axial, 0.040
- 3: H9-N1-C2-C3 174°; N1 on C2 equatorial; Br7 on C6 equatorial, 0.182
- 4: H9-N1-C2-C3 -56°; N1 on C2 equatorial; Br7 on C6 equatorial, 0.227

## NC(=O)c1nc(Oc2cc([N+](=O)[O-])nnn2)ns1

- 1: H19-N1-C2-O3 -1°; N1-C2-C4-N5 1°; N5-C6-O7-C8 -73°; C6-O7-C8-C9 173°; C9-C10-N11-O12 -173°, 0.000
- 2: H19-N1-C2-O3 178°; N1-C2-C4-N5 -2°; N5-C6-O7-C8 70°; C6-O7-C8-C9 -171°; C9-C10-N11-O12 172°, 0.001
- 3: H19-N1-C2-O3 -179°; N1-C2-C4-N5 0°; N5-C6-O7-C8 165°; C6-O7-C8-C9 -29°; C9-C10-N11-O12 172°, 0.058

## OCCc1nnns1

- 1: H9-O1-C2-C3 -65°; O1-C2-C3-C4 67°; C2-C3-C4-N5 -21°; hydrogen bond O1-H···N5 2.15 Å, 0.000
- 2: H9-O1-C2-C3 169°; O1-C2-C3-C4 -65°; C2-C3-C4-N5 -133°, 0.034
- 3: H9-O1-C2-C3 -75°; O1-C2-C3-C4 -61°; C2-C3-C4-N5 -139°, 0.062
- 4: H9-O1-C2-C3 85°; O1-C2-C3-C4 -64°; C2-C3-C4-N5 -72°, 0.086
- 5: H9-O1-C2-C3 180°; O1-C2-C3-C4 180°; C2-C3-C4-N5 0°, 0.108

## C#Cc1cc(OC(C)=O)cc(SC)c1

- 1: C4-C5-O6-C7 -63°; C5-O6-C7-C8 179°; C10-C11-S12-C13 -179°, 0.000
- 2: C4-C5-O6-C7 -58°; C5-O6-C7-C8 -180°; C10-C11-S12-C13 -1°, 0.010
- 3: C4-C5-O6-C7 128°; C5-O6-C7-C8 179°; C10-C11-S12-C13 52°, 0.030
- 4: C4-C5-O6-C7 92°; C5-O6-C7-C8 -1°; C10-C11-S12-C13 180°, 0.162

## C#CCCC(=O)C(=O)Cc1ccc(N)cc1

- 1: C2-C3-C4-C5 -55°; C3-C4-C5-O6 128°; C4-C5-C7-O8 -22°; C5-C7-C9-C10 -71°; C7-C9-C10-C11 -76°, 0.000
- 2: C2-C3-C4-C5 67°; C3-C4-C5-O6 39°; C4-C5-C7-O8 -27°; C5-C7-C9-C10 -66°; C7-C9-C10-C11 -71°, 0.006
- 3: C2-C3-C4-C5 180°; C3-C4-C5-O6 1°; C4-C5-C7-O8 -18°; C5-C7-C9-C10 -75°; C7-C9-C10-C11 -78°, 0.028
- 4: C2-C3-C4-C5 178°; C3-C4-C5-O6 -1°; C4-C5-C7-O8 -20°; C5-C7-C9-C10 -75°; C7-C9-C10-C11 102°, 0.028
- 5: C2-C3-C4-C5 -72°; C3-C4-C5-O6 -12°; C4-C5-C7-O8 -22°; C5-C7-C9-C10 -74°; C7-C9-C10-C11 100°, 0.053

## CO[C@H](CO)OP(=O)(O)O

- 1: C1-O2-C3-C4 -171°; O2-C3-C4-O5 -171°; C3-C4-O5-H17 -55°; O2-C3-O6-P7 -165°; C3-O6-P7-O8 22°; hydrogen bond O9-H···O5 2.04 Å, 0.000
- 2: C1-O2-C3-C4 -178°; O2-C3-C4-O5 -53°; C3-C4-O5-H17 47°; O2-C3-O6-P7 56°; C3-O6-P7-O8 -58°; hydrogen bond O10-H···O5 1.81 Å, 0.029
- 3: C1-O2-C3-C4 -176°; O2-C3-C4-O5 -67°; C3-C4-O5-H17 52°; O2-C3-O6-P7 165°; C3-O6-P7-O8 39°; hydrogen bond O9-H···O5 1.83 Å, 0.041
- 4: C1-O2-C3-C4 -173°; O2-C3-C4-O5 179°; C3-C4-O5-H17 179°; O2-C3-O6-P7 -135°; C3-O6-P7-O8 43°; hydrogen bond O9-H···O5 1.84 Å, 0.057
- 5: C1-O2-C3-C4 -171°; O2-C3-C4-O5 -56°; C3-C4-O5-H17 -94°; O2-C3-O6-P7 74°; C3-O6-P7-O8 73°; hydrogen bond O5-H···O8 1.94 Å; hydrogen bond O9-H···O5 2.28 Å, 0.087